## Computed geometry (gas phase, Å, at the energy minimum)

### CCNC(=O)NC=O, C4H8N2O2

16
CCNC(=O)NC=O C4H8N2O2
C 0.4965 0.3534 0.9052
H 0.2854 1.6172 -1.8086
H 1.8344 -0.2352 -1.1984
N 0.1258 -0.4847 -0.0731
H 0.0782 0.8729 2.8232
C -1.3048 -0.5653 2.3940
H 0.6838 -1.4158 -1.8198
N -0.2441 0.2403 2.1101
H -0.6698 -1.0814 0.1028
C 0.7778 -0.4299 -1.3687
H -1.6761 -0.4138 3.4149
C 0.1870 0.6383 -2.2736
H -0.8681 0.4455 -2.4619
O -1.8098 -1.3676 1.6353
H 0.7090 0.6565 -3.2294
O 1.3947 1.1697 0.8480

Rotational constants (GHz): 3.493, 1.374, 1.069

### N#Cc1ccc(COCOCN)cc1, C10H12N2O2

26
N#Cc1ccc(COCOCN)cc1 C10H12N2O2
O -0.8701 1.9737 0.2667
H 1.8634 -0.9463 -2.7505
C 1.6753 -0.0826 -0.7894
O 0.2189 1.2562 2.2085
H -1.4840 -0.0496 -1.2717
C -2.0175 1.1048 0.2894
C 0.1130 -2.3013 -0.1740
H -1.8428 0.3115 1.0152
N 0.2266 -3.9613 -3.2664
H -2.4048 1.2404 -1.6858
H 1.9236 1.6776 1.1139
C 1.1363 -0.2134 0.4870
H -1.2516 2.5998 2.1955
C 1.3978 0.8231 1.5502
N -2.2624 0.5284 -0.9840
C 0.4177 -3.1595 -2.4528
H -2.8816 1.6952 0.6012
C 0.3588 -1.3326 0.7867
H -0.4957 -3.1641 0.0544
H 2.2656 0.7903 -1.0341
C -0.4258 2.3127 1.5407
H 2.0301 0.3944 2.3279
H -0.0644 -1.4346 1.7768
H 0.2650 3.1475 1.4059
C 1.4475 -1.0494 -1.7590
C 0.6612 -2.1609 -1.4522

Rotational constants (GHz): 1.269, 0.437, 0.377

### CC(C)c1c[nH]c([N+](=O)[O-])n1, C6H9N3O2

20
CC(C)c1c[nH]c([N+](=O)[O-])n1 C6H9N3O2
H 1.4071 1.1173 -1.6902
H -3.1239 -0.8216 0.9529
C -1.6122 -1.1484 -0.4537
H 3.2259 0.4563 0.7336
N -2.1978 -0.6020 0.6306
C 1.1309 0.9114 0.4383
C 1.3707 1.7580 -0.8099
H 2.3174 2.2915 -0.7314
H -1.4712 0.8479 2.0344
C 2.2778 -0.0743 0.6518
N -0.4042 -0.7172 -0.6776
C -1.2748 0.2643 1.1537
C -0.1710 0.1835 0.3352
O -3.4664 -2.3864 -0.8400
H 0.5741 2.4870 -0.9528
O -1.7841 -2.5967 -2.2095
N -2.3315 -2.1197 -1.2374
H 1.0640 1.5712 1.3070
H 2.1312 -0.6618 1.5574
H 2.3379 -0.7602 -0.1924

Rotational constants (GHz): 2.467, 0.646, 0.574

### CC(C)Nc1ncc(NC(=O)NC2CCCC2)[nH]1, C12H21N5O

39
CC(C)Nc1ncc(NC(=O)NC2CCCC2)[nH]1 C12H21N5O
C 0.1850 5.3793 2.9125
N 0.0773 -1.3729 -0.7474
H 1.5280 -4.7257 -2.1001
N -0.3523 -2.8177 -2.6056
O 0.0427 1.2247 -0.0447
N 0.3908 -0.4432 1.4729
H -1.9453 -3.8379 -4.4642
N 0.5547 1.7632 2.1083
H -1.9246 5.6208 2.3103
H -0.3422 -3.6073 -5.1722
H -1.6427 3.2212 2.7517
H 0.7383 3.5520 3.9570
H -0.9285 -4.7719 -2.4085
H 0.7729 3.4238 0.9262
H 2.0121 4.1298 2.8932
H -1.6673 3.2751 0.9820
H 1.7332 -4.2142 -3.7880
C -1.0128 5.1404 1.9622
C 1.0972 -4.7732 -3.0976
C -0.9274 -4.2216 -4.4841
C 0.2984 0.8723 1.0993
H -0.0148 -0.4700 -1.1855
H -0.9399 -5.2372 -4.8768
C -1.1388 3.6219 1.8669
H -0.1538 5.6896 3.8992
H -0.7909 5.5453 0.9743
H 0.1080 -3.3687 1.8125
H 1.0849 -5.8144 -3.4200
C 0.0640 -2.8579 0.8672
C 0.1734 -1.5259 0.6179
H 0.7462 -0.6645 2.3846
C 0.3216 3.1761 1.8871
C -0.3120 -4.1951 -3.0966
H 0.4354 1.4380 3.0532
H 0.1741 -2.1838 -3.1900
N -0.1001 -3.5475 -0.3305
H 0.8308 6.1702 2.5365
C -0.1089 -2.6256 -1.2571
C 0.9332 4.0325 2.9942

Rotational constants (GHz): 1.355, 0.131, 0.124